**Heats of reaction, computed (gas phase, 298.15 K, from a machine-learned potential, ±3 kJ/mol)**

reaction: reaction enthalpy (kJ/mol)
COOC1CCCC1N(C)C + ClCl (chlorine) → COOC1CCCC1N(C)CCl + Cl (hydrogen chloride): -145
COOC1CCCC1N(C)C + ClCl (chlorine) → COOC1CC(Cl)CC1N(C)C + Cl (hydrogen chloride): -130
COOC1CCCC1N(C)C + [H][H] (hydrogen) → CN(C)C1CCCC1O + CO (methanol): -289
COOC1CCCC1OC + [H][H] (hydrogen) → CO (methanol) + COC1CCCC1O: -283
COOC1CCCC1OC + ClCl (chlorine) → COOC1CCCC1(Cl)OC + Cl (hydrogen chloride): -139
COOC1CCCC1OC + ClCl (chlorine) → COOC1CCCC1OCCl + Cl (hydrogen chloride): -133
COP(=O)(OC)C1CCCC1 + O (water) → CO (methanol) + COP(=O)(O)C1CCCC1: 11
COP(=O)(OC)C1CCCC1 + ClCl (chlorine) → COP(=O)(OC)C1(Cl)CCCC1 + Cl (hydrogen chloride): -121
COP(=O)(OC)C1CCCC1 + ClCl (chlorine) → COP(=O)(OCCl)C1CCCC1 + Cl (hydrogen chloride): -128
COP(=O)(OC)C1CCCC1Br + O (water) → CO (methanol) + COP(=O)(O)C1CCCC1Br: 11
COP(=O)(OC)C1CCCC1Br + N (ammonia) → COP(=O)(OC)C1CCCC1N + Br (hydrogen bromide): 17
COP(=O)(OC)C1CCCC1Br + ClCl (chlorine) → COP(=O)(OC)C1CC(Cl)CC1Br + Cl (hydrogen chloride): -125
COP(=O)(OC)C1CCCC1Br + Cl (hydrogen chloride) → COP(=O)(OC)C1CCCC1Cl + Br (hydrogen bromide): 8
COP(=O)(OC)C1CCCC1C(N)=O + ClCl (chlorine) → COP(=O)(OC)C1(Cl)CCCC1C(N)=O + Cl (hydrogen chloride): -112
COP(=O)(OC)C1CCCC1C(N)=O + O (water) → CO (methanol) + COP(=O)(O)C1CCCC1C(N)=O: 11
COP(=O)(OC)C1CCCC1C(N)=O + O (water) → COP(=O)(OC)C1CCCC1C(=O)O + N (ammonia): 18
COP(=O)(OC)C1CCCC1C(N)=O + ClCl (chlorine) → COP(=O)(OC)C1CCCC1(Cl)C(N)=O + Cl (hydrogen chloride): -116
COP(=O)(OC)C1CCCC1Cc1ccccc1 + ClCl (chlorine) → COP(=O)(OC)C1CCCC1Cc1ccc(Cl)cc1 + Cl (hydrogen chloride): -125
COP(=O)(OC)C1CCCC1Cc1ccccc1 + ClCl (chlorine) → COP(=O)(OC)C1CCCC1Cc1cccc(Cl)c1 + Cl (hydrogen chloride): -122
COP(=O)(OC)C1CCCC1Cc1ccccc1 + O (water) → CO (methanol) + COP(=O)(O)C1CCCC1Cc1ccccc1: 8
COP(=O)(OC)C1CCCC1Cc1ccccc1 + O[N+](=O)[O-] (nitric acid) → COP(=O)(OC)C1CCCC1Cc1ccc([N+](=O)[O-])cc1 + O (water): -132
COP(=O)(OC)C1CCCC1N(C)C + ClCl (chlorine) → COP(=O)(OC)C1CCCC1(Cl)N(C)C + Cl (hydrogen chloride): -142
COP(=O)(OC)C1CCCC1N(C)C + O (water) → CO (methanol) + COP(=O)(O)C1CCCC1N(C)C: -3
COP(=O)(OC)C1CCCC1N(C)C + ClCl (chlorine) → COP(=O)(OC)C1CCC(Cl)C1N(C)C + Cl (hydrogen chloride): -127
COP(=O)(OC)C1CCCC1S + ClCl (chlorine) → COP(=O)(OC)C1CCCC1(S)Cl + Cl (hydrogen chloride): -122
COP(=O)(OC)C1CCCC1S + ClCl (chlorine) → COP(=O)(OCCl)C1CCCC1S + Cl (hydrogen chloride): -125
COP(=O)(OC)C1CCCC1S + O (water) → CO (methanol) + COP(=O)(O)C1CCCC1S: 11
COP(=O)(OC)OC1CCCC1 + O (water) → COP(=O)(O)OC + OC1CCCC1 (hydroxycyclopentane): 16
COP(=O)(OC)OC1CCCC1 + ClCl (chlorine) → COP(=O)(OC)OC1(Cl)CCCC1 + Cl (hydrogen chloride): -128
COP(=O)(OC)OC1CCCC1 + ClCl (chlorine) → COP(=O)(OCCl)OC1CCCC1 + Cl (hydrogen chloride): -121
COP(=O)(OC)OC1CCCC1 + O (water) → CO (methanol) + COP(=O)(O)OC1CCCC1: 14
COP(=O)(OC)OC1CCCC1CO + C (methane) → CO (methanol) + COP(=O)(OC)OC1CCCC1C: 44
COP(=O)(OC)OC1CCCC1CO + O (water) → CO (methanol) + COP(=O)(O)OC1CCCC1CO: 9
COP(=O)(OC)OC1CCCC1CO + ClCl (chlorine) → COP(=O)(OC)OC1CCCC1(Cl)CO + Cl (hydrogen chloride): -138
COP(=O)(OC)OC1CCCC1CO → C=C1CCCC1OP(=O)(OC)OC + O (water): 56
COP(=O)(OC)OC1CCCC1N + O (water) → CO (methanol) + COP(=O)(O)OC1CCCC1N: 5
COP(=O)(OC)OC1CCCC1N + ClCl (chlorine) → COP(=O)(OC)OC1CC(Cl)CC1N + Cl (hydrogen chloride): -126
COP(=O)(OC)OC1CCCC1N + ClCl (chlorine) → COP(=O)(OCCl)OC1CCCC1N + Cl (hydrogen chloride): -114
COP(=O)(OC)OC1CCCC1N + O (water) → COP(=O)(O)OC + NC1CCCC1O: 11
CP(C)(=O)C1CCCC1Br → CP(C)(=O)C1=CCCC1 + Br (hydrogen bromide): 65
CP(C)(=O)C1CCCC1Br + ClCl (chlorine) → CP(C)(=O)C1C(Cl)CCC1Br + Cl (hydrogen chloride): -127
CP(C)(=O)C1CCCC1Br + Cl (hydrogen chloride) → CP(C)(=O)C1CCCC1Cl + Br (hydrogen bromide): 8
CP(C)(=O)C1CCCC1Br + N (ammonia) → CP(C)(=O)C1CCCC1N + Br (hydrogen bromide): 18